**Proton affinities of CCC=COP(=O)(O)O (computed, isolated molecules, 298.15 K, machine-learned potential, ±2 kJ/mol)**

| ion formed | atom | proton affinity (kJ/mol) |
| --- | --- | --- |
| CCC=COP(O)(O)=[OH+] | O | 854.9 |
| CCC=C[OH+]P(=O)(O)O | O | 736.5 |
| CCC=COP(=O)(O)[OH2+] | O | 712.6 |